## Bond strengths, computed (gas phase, 298.15 K, ±0.6 kcal/mol)

### NCc1ccc(C(N)=O)c(C(F)(F)F)c1

bond	radicals formed	bond dissociation enthalpy (kcal/mol)
C-N	amino radical, [NH2] + [CH2]c1ccc(C(N)=O)c(C(F)(F)F)c1	73.4
C-H	N[CH]c1ccc(C(N)=O)c(C(F)(F)F)c1 + hydrogen atom, [H]	79.2
C-C	[CH2]N + NC(=O)c1cc[c]cc1C(F)(F)F	96.6
C-N	NCc1ccc([C]=O)c(C(F)(F)F)c1 + amino radical, [NH2]	97.7
C-C	NCc1cc[c]c(C(F)(F)F)c1 + N[C]=O	98.2
N-H	[NH]Cc1ccc(C(N)=O)c(C(F)(F)F)c1 + hydrogen atom, [H]	100.2
C-C	NCc1c[c]c(C(N)=O)cc1 + F[C](F)F	104.4
N-H	[NH]C(=O)c1ccc(CN)cc1C(F)(F)F + hydrogen atom, [H]	112.5
C-H	NCc1[c]cc(C(N)=O)c(C(F)(F)F)c1 + hydrogen atom, [H]	113.0
C-H	NCc1c[c]c(C(N)=O)c(C(F)(F)F)c1 + hydrogen atom, [H]	113.5
C-H	NCc1[c]c(C(F)(F)F)c(C(N)=O)cc1 + hydrogen atom, [H]	113.6
C-F	NCc1ccc(C(N)=O)c([C](F)F)c1 + fluorine atom, [F]	120.3

### NCc1ccc(NO)o1

bond	radicals formed	bond dissociation enthalpy (kcal/mol)
N-O	[NH]c1ccc(CN)o1 + hydroxyl radical, [OH]	36.7
C-N	amino radical, [NH2] + [CH2]c1ccc(NO)o1	69.5
N-H	NCc1ccc([N]O)o1 + hydrogen atom, [H]	70.1
O-H	NCc1ccc(N[O])o1 + hydrogen atom, [H]	73.4
C-H	N[CH]c1ccc(NO)o1 + hydrogen atom, [H]	80.5
C-N	NCc1cc[c]o1 + [NH]O	91.0
N-H	[NH]Cc1ccc(NO)o1 + hydrogen atom, [H]	101.2
C-C	[CH2]N + ONc1cc[c]o1	104.9
C-H	NCc1[c]cc(NO)o1 + hydrogen atom, [H]	119.6
C-H	NCc1c[c]c(NO)o1 + hydrogen atom, [H]	120.0

### NCc1ccc(Sc2cncc(S)c2)cc1Br

bond	radicals formed	bond dissociation enthalpy (kcal/mol)
C-N	amino radical, [NH2] + [CH2]c1ccc(Sc2cncc(S)c2)cc1Br	73.1
C-H	N[CH]c1ccc(Sc2cncc(S)c2)cc1Br + hydrogen atom, [H]	79.4
C-S	NCc1ccc([S])cc1Br + Sc1c[c]cnc1	80.8
S-H	NCc1ccc(Sc2cncc([S])c2)cc1Br + hydrogen atom, [H]	80.8
C-S	NCc1cc[c]cc1Br + [S]c1cncc(S)c1	81.3
C-Br	NCc1[c]cc(Sc2cncc(S)c2)cc1 + bromine atom, [Br]	82.4
C-S	NCc1ccc(Sc2c[c]cnc2)cc1Br + sulfanyl radical, [SH]	87.8
C-C	[CH2]N + Sc1cncc(Sc2cc[c]c(Br)c2)c1	98.0
N-H	[NH]Cc1ccc(Sc2cncc(S)c2)cc1Br + hydrogen atom, [H]	100.1
C-H	NCc1ccc(Sc2cn[c]c(S)c2)cc1Br + hydrogen atom, [H]	107.4
C-H	NCc1ccc(Sc2[c]ncc(S)c2)cc1Br + hydrogen atom, [H]	108.1
C-H	NCc1[c]cc(Sc2cncc(S)c2)cc1Br + hydrogen atom, [H]	112.5
C-H	NCc1ccc(Sc2[c]c(S)cnc2)cc1Br + hydrogen atom, [H]	113.1
C-H	NCc1ccc(Sc2cncc(S)c2)[c]c1Br + hydrogen atom, [H]	114.0
C-H	NCc1c[c]c(Sc2cncc(S)c2)cc1Br + hydrogen atom, [H]	114.0